Distorted molecules, calculated positions (Å) and forces (eV/Å, ±0.009). Atoms in the order of the SMILES, hydrogens last

O=C1[C@@H](CCO)CC[C@@H]1Cl

Energy above the relaxed shape: 0.73 eV

21
positions, forces
O 0.90 1.71 0.86 0.10 -0.11 0.05
C 0.89 0.56 0.50 -0.52 -0.05 -0.49
C -0.33 -0.27 0.12 -0.04 0.02 0.03
C -1.37 0.40 -0.77 -0.03 0.00 0.03
C -2.19 1.52 -0.12 0.03 -0.03 0.01
O -1.52 2.76 -0.06 0.00 0.01 0.00
C 0.28 -1.55 -0.46 -0.04 -0.12 0.04
C 1.58 -1.74 0.32 -0.46 -0.06 -0.47
C 2.13 -0.33 0.37 -4.11 -1.02 -4.64
Cl 3.17 -0.06 1.50 5.53 1.37 5.95
H -0.80 -0.52 1.08 -0.02 -0.01 -0.01
H -2.07 -0.38 -1.09 -0.01 0.00 0.00
H -0.90 0.79 -1.67 0.01 0.01 -0.02
H -3.08 1.69 -0.72 -0.02 0.00 -0.01
H -2.52 1.19 0.87 0.00 0.00 -0.01
H -0.69 2.62 0.41 -0.01 0.00 0.00
H -0.39 -2.41 -0.37 -0.03 0.02 -0.01
H 0.49 -1.41 -1.52 0.01 0.00 -0.03
H 2.28 -2.44 -0.15 0.01 0.02 0.01
H 1.37 -2.09 1.33 0.03 0.04 0.04
H 2.61 -0.06 -0.57 -0.45 -0.11 -0.47

Bond to hydrogen, length, relaxed length, force on H away from its neighbour:
C3–H11 1.10 1.10 0.00
C4–H12 1.10 1.10 0.01
C4–H13 1.09 1.09 0.02
C5–H14 1.09 1.09 0.02
C5–H15 1.09 1.09 -0.01
O6–H16 0.96 0.96 -0.01
C7–H17 1.09 1.09 0.00
C7–H18 1.09 1.09 0.03
C8–H19 1.10 1.10 -0.01
C8–H20 1.09 1.09 0.02
C9–H21 1.09 1.09 0.18

NC(=O)C(=C=O)Cc1ccco1

Energy above the relaxed shape: 9.75 eV

19
positions, forces
N -2.11 0.14 1.06 -2.74 4.77 3.20
C -1.70 -1.19 1.27 -4.86 5.29 1.29
O -2.34 -1.86 2.02 -0.16 -2.70 2.43
C -0.92 -1.31 0.26 7.07 -9.07 -5.48
C -0.35 -2.81 0.28 -9.68 24.41 -3.72
O 0.02 -3.74 0.46 8.24 -20.71 3.82
C -0.54 -0.56 -0.97 6.91 -6.51 1.98
C 0.54 0.24 -0.64 8.86 8.02 -0.55
C 2.01 0.55 -1.04 -11.63 0.53 3.94
C 2.28 1.73 -0.56 12.03 0.96 -0.81
C 1.49 2.21 0.31 -5.02 2.56 0.16
O 0.40 1.50 -0.06 -6.33 -1.33 3.43
H -2.77 0.51 1.90 2.10 -1.25 -2.73
H -1.55 0.95 0.63 -0.67 -1.94 1.19
H -1.23 -0.19 -1.48 -6.11 3.31 -4.26
H 0.20 -1.25 -1.75 -2.74 0.98 1.84
H 2.51 -0.04 -1.52 6.37 -6.85 -5.70
H 3.43 1.92 -0.54 -1.88 0.52 -0.37
H 1.28 3.26 0.60 0.24 -0.99 0.34

Bond to hydrogen, length, relaxed length, force on H away from its neighbour:
N1–H13 1.13 1.00 -3.66
N1–H14 1.07 1.01 -2.29
C7–H15 0.93 1.10 8.15
C7–H16 1.28 1.09 -3.24
C9–H17 0.91 1.08 10.95
C10–H18 1.17 1.08 -1.78
C11–H19 1.11 1.08 -0.89

CN(C)[C@@H]1C(=O)OC[C@@H]1Cc1ccccc1

Energy above the relaxed shape: 0.73 eV

33
positions, forces
C 0.83 2.85 0.04 -1.84 1.73 -0.27
N -0.54 2.50 -0.43 0.11 0.76 -0.07
C -1.19 3.70 -1.03 1.46 -1.77 -0.40
C -0.44 1.39 -1.36 -1.96 0.48 0.86
C -1.83 0.86 -1.84 1.64 -0.01 0.25
O -2.86 1.44 -1.96 -0.70 0.20 -0.10
O -1.66 -0.43 -2.18 -0.14 -0.53 -0.05
C -0.34 -0.89 -1.84 0.48 0.74 0.04
C 0.16 0.15 -0.80 -0.88 -2.19 0.83
C -0.38 -0.23 0.63 -1.04 0.03 -0.16
C 0.19 -1.54 1.20 -0.18 3.29 -1.28
C -0.55 -2.64 1.20 -0.90 -4.89 0.98
C -0.02 -3.91 1.67 2.75 4.24 0.07
C 1.33 -3.91 2.14 -1.21 0.62 -0.80
C 2.09 -2.72 2.09 -0.74 -0.56 0.25
C 1.48 -1.56 1.64 2.55 0.80 0.46
H 0.69 3.73 0.72 0.42 -0.95 -0.45
H 1.45 3.19 -0.81 0.17 -0.16 0.08
H 1.25 2.02 0.54 0.57 -0.47 0.47
H -2.17 3.49 -1.37 -0.92 -0.33 -0.05
H -1.18 4.50 -0.36 -0.08 0.99 1.28
H -0.62 4.02 -1.89 0.37 0.22 -0.63
H 0.08 1.63 -2.25 0.69 0.52 -1.12
H 0.29 -0.88 -2.75 -0.23 0.04 0.23
H -0.38 -1.91 -1.47 -0.19 0.12 0.06
H 1.22 0.16 -0.73 0.97 0.05 -0.19
H -1.51 -0.30 0.59 1.08 -0.02 -0.11
H -0.20 0.61 1.29 0.15 -0.12 0.09
H -1.58 -2.67 0.90 -0.34 0.34 -0.28
H -0.56 -4.77 1.73 -1.59 -2.07 -0.04
H 1.76 -4.82 2.49 0.20 -0.36 0.20
H 3.10 -2.70 2.48 -0.01 0.00 -0.13
H 2.10 -0.63 1.62 -0.68 -0.73 0.02

Bond to hydrogen, length, relaxed length, force on H away from its neighbour:
C1–H17 1.12 1.10 -1.07
C1–H18 1.11 1.10 -0.02
C1–H19 1.06 1.08 0.82
C3–H20 1.06 1.08 0.93
C3–H21 1.04 1.09 1.58
C3–H22 1.08 1.10 0.76
C4–H23 1.06 1.11 1.40
C8–H24 1.11 1.09 -0.32
C8–H25 1.09 1.08 -0.09
C9–H26 1.06 1.09 0.96
C10–H27 1.13 1.09 -1.07
C10–H28 1.08 1.09 -0.01
C12–H29 1.07 1.07 0.40
C13–H30 1.02 1.08 2.59
C14–H31 1.07 1.08 0.45
C15–H32 1.08 1.08 -0.06
C16–H33 1.12 1.09 -0.98